# Reaction enthalpies from bond strengths (computed, isolated molecules, 298.15 K, bond dissociation enthalpies in kJ/mol, ±3 kJ/mol)

CCCNS(=O)(=O)c1cccc(Br)c1 + CCl (chloromethane) → C (methane) + CCC(Cl)NS(=O)(=O)c1cccc(Br)c1; broken H-C in CCCNS(=O)(=O)c1cccc(Br)c1 395, C-Cl in CCl (chloromethane) 350; formed H-C in C (methane) 438, C-Cl in CCC(Cl)NS(=O)(=O)c1cccc(Br)c1 342; ΔH 745 - 780 = -35 kJ/mol

CCCNS(=O)(=O)c1cccc(C(=O)OC)c1 + Cl (hydrogen chloride) → CCCl (chloroethane) + CNS(=O)(=O)c1cccc(C(=O)OC)c1; broken C-C in CCCNS(=O)(=O)c1cccc(C(=O)OC)c1 355, Cl-H in Cl (hydrogen chloride) 431; formed C-Cl in CCCl (chloroethane) 354, C-H in CNS(=O)(=O)c1cccc(C(=O)OC)c1 401; ΔH 786 - 755 = 31 kJ/mol

CCCNS(=O)(=O)c1cccc(C(C)C)c1 + F (hydrogen fluoride) → CCCF + CC(C)c1cccc(S(N)(=O)=O)c1; broken C-N in CCCNS(=O)(=O)c1cccc(C(C)C)c1 386, F-H in F (hydrogen fluoride) 570; formed C-F in CCCF 474, N-H in CC(C)c1cccc(S(N)(=O)=O)c1 452; ΔH 956 - 926 = 30 kJ/mol

CCCNS(=O)(=O)c1cccc(C(F)(F)F)c1 + OO (hydrogen peroxide) → O=S(=O)(NCO)c1cccc(C(F)(F)F)c1 + CCO (ethanol); broken C-C in CCCNS(=O)(=O)c1cccc(C(F)(F)F)c1 356, O-O in OO (hydrogen peroxide) 210; formed C-O in O=S(=O)(NCO)c1cccc(C(F)(F)F)c1 398, C-O in CCO (ethanol) 393; ΔH 566 - 791 = -225 kJ/mol